Calculated heats of reaction (gas phase, 298.15 K, from a machine-learned potential, ±0.03 eV):

reaction: type, reaction enthalpy (eV)
CC(CO)C[N+](=O)[O-] + ClCl (chlorine) -> CC(C[N+](=O)[O-])C(O)Cl + Cl (hydrogen chloride): chlorination of a saturated carbon, -1.421
CC(CO)C[N+](=O)[O-] + C (methane) -> CCCO (1-propanol) + CC[N+](=O)[O-]: exchange of groups with methane, 0.256
CC(CO)C[N+](=O)[O-] -> C=C(C)C[N+](=O)[O-] + O (water): loss of water, 0.410
CC(CO)C[N+](=O)[O-] + C (methane) -> CCC[N+](=O)[O-] + CCO (ethanol): exchange of groups with methane, 0.226
CC(C)(C)C1CC(O)C(=O)O1 + ClCl (chlorine) -> CC(C)(C)C1(Cl)CC(O)C(=O)O1 + Cl (hydrogen chloride): chlorination of a saturated carbon, -1.338
CC(C)(C)C1CC(O)C(=O)O1 -> CC(C)(C)C1C=CC(=O)O1 + O (water): loss of water, 0.267
CC(C)(C)C1CC(O)C(=O)O1 + C (methane) -> CC(C)C (isobutane) + CC1CC(O)C(=O)O1: exchange of groups with methane, 0.205
CC(C)(C)C1CC(O)C(=O)O1 -> CC(C)(C)C1CC(=O)C(=O)O1 + [H][H] (hydrogen): loss of hydrogen from the alcohol, 1.001
CC(=O)NC1CCN(NC(C)=O)C1 + O (water) -> CC(=O)NC1CCN(N)C1 + CC(=O)O (acetic acid): hydrolysis of the C(=O)-N bond, 0.143
CC(=O)NC1CCN(NC(C)=O)C1 + C (methane) -> CC (ethane) + CC(=O)NN1CCC(NC=O)C1: exchange of groups with methane, 0.200
CC(=O)NC1CCN(NC(C)=O)C1 + ClCl (chlorine) -> CC(=O)NN1CCC(Cl)(NC(C)=O)C1 + Cl (hydrogen chloride): chlorination of a saturated carbon, -1.288
CC(=O)NC1CCN(NC(C)=O)C1 + O (water) -> CC(=O)NN1CCC(N)C1 + CC(=O)O (acetic acid): hydrolysis of the C(=O)-N bond, 0.233
O=Cc1ncccc1C(=O)O + CN (methylamine) -> CNC(=O)c1cccnc1C=O + O (water): condensation of the acid with methylamine, -0.396
O=Cc1ncccc1C(=O)O -> O=Cc1ccccn1 (2-formylpyridine) + O=C=O (carbon dioxide): loss of carbon dioxide, -0.423
O=Cc1ncccc1C(=O)O + CO (methanol) -> COC(=O)c1cccnc1C=O + O (water): esterification with methanol, -0.189
O=Cc1ncccc1C(=O)O + NO (hydroxylamine) -> O=C(O)c1cccnc1C=NO + O (water): oxime formation, -0.544
COc1ccc2ccc(C=O)cc2n1 + ClCl (chlorine) -> COc1nc2cc(C=O)ccc2cc1Cl + Cl (hydrogen chloride): chlorination of the aromatic ring, -1.156
COc1ccc2ccc(C=O)cc2n1 + NO (hydroxylamine) -> COc1ccc2ccc(C=NO)cc2n1 + O (water): oxime formation, -0.551
COc1ccc2ccc(C=O)cc2n1 + O[N+](=O)[O-] (nitric acid) -> COc1cc([N+](=O)[O-])c2ccc(C=O)cc2n1 + O (water): nitration of the aromatic ring with nitric acid, -1.031
COc1ccc2ccc(C=O)cc2n1 + O[N+](=O)[O-] (nitric acid) -> COc1ccc2c([N+](=O)[O-])cc(C=O)cc2n1 + O (water): nitration of the aromatic ring with nitric acid, -1.112
C=CC1CNC(=O)C1 + Cl (hydrogen chloride) -> O=C1CC(CCCl)CN1: addition of hydrogen chloride to the C=C bond, -0.632
C=CC1CNC(=O)C1 + ClCl (chlorine) -> C=CC1(Cl)CNC(=O)C1 + Cl (hydrogen chloride): chlorination of a saturated carbon, -1.278
C=CC1CNC(=O)C1 + Br (hydrogen bromide) -> O=C1CC(CCBr)CN1: addition of hydrogen bromide to the C=C bond, -0.732
C=CC1CNC(=O)C1 + C=CC=C (1,3-butadiene) -> O=C1CC(C2CC=CCC2)CN1: Diels-Alder reaction with 1,3-butadiene, -1.733